Calculated conformers of CC(=O)c1coc([N+](=O)[O-])n1 (gas phase, atoms numbered as in the SMILES, hydrogens last, from a machine-learned potential, ±0.1 kcal/mol)

conformer: shape | energy above the lowest (kcal/mol)
1: C1-C2-C4-C5 -180°; O6-C7-N8-O9 -180° | 0.00
2: C1-C2-C4-C5 0°; O6-C7-N8-O9 0° | 3.69